A distorted molecule, calculated forces (eV/Å, ±0.009) and positions (Å). Atoms in the order of the SMILES, hydrogens last

[SiH3]C(c1ccccc1)c1ccccc1

Energy above the relaxed shape: 4.915 eV

atom	Fx (eV/Å)	Fy (eV/Å)	Fz (eV/Å)	x (Å)	y (Å)	z (Å)
Si1	-2.937	-3.145	0.241	-1.658	1.688	-0.967
C2	-2.910	0.797	3.181	-0.240	0.412	-0.924
C3	-1.364	-1.339	-1.413	-0.790	-0.924	-0.562
C4	0.956	-0.344	4.311	-1.447	-1.651	-1.632
C5	2.294	8.865	-5.363	-1.977	-2.956	-1.138
C6	-0.419	-6.506	6.072	-1.791	-3.395	0.010
C7	-1.214	-0.222	1.241	-1.067	-2.739	0.961
C8	2.014	4.094	-2.700	-0.719	-1.484	0.777
C9	-2.187	2.870	5.291	0.820	0.961	-0.121
C10	1.303	-1.662	-1.118	0.669	1.670	1.150
C11	3.054	0.371	-1.020	1.728	2.035	1.957
C12	-8.157	-2.614	-5.726	3.129	1.905	1.482
C13	2.134	1.612	4.493	3.223	1.382	0.127
C14	5.239	-4.594	-7.824	2.062	0.989	-0.447
H15	0.402	-0.062	0.188	-2.421	1.726	0.306
H16	1.015	2.552	-0.778	-1.297	2.969	-1.228
H17	1.445	0.411	0.415	-2.865	1.216	-1.879
H18	1.502	-0.407	-4.355	0.094	0.404	-1.854
H19	-0.243	-0.705	0.715	-1.467	-1.224	-2.652
H20	-3.106	-4.382	-5.183	-2.259	-3.437	-1.898
H21	0.898	1.858	0.110	-2.203	-4.464	0.191
H22	0.333	-1.335	2.034	-1.035	-3.063	1.934
H23	-0.384	-0.691	0.024	-0.190	-0.834	1.489
H24	-2.574	0.540	1.232	-0.273	1.660	1.536
H25	-0.487	-0.240	0.042	1.621	2.542	2.907
H26	5.181	2.074	3.566	3.883	2.221	1.969
H27	-1.250	0.028	-0.126	4.253	1.235	-0.268
H28	-0.539	2.174	2.448	2.290	0.278	-1.490